## Conformers of CC(=O)Oc1nc[nH]c1N(C)C (computed, isolated molecules, atoms numbered as in the SMILES, hydrogens last, machine-learned potential, ±0.1 kcal/mol)

| conformer | shape | energy above the lowest (kcal/mol) |
| --- | --- | --- |
| 1 | C1-C2-O4-C5 175°; C2-O4-C5-N6 -111°; N8-C9-N10-C11 -149° | 0.00 |
| 2 | C1-C2-O4-C5 -179°; C2-O4-C5-N6 -112°; N8-C9-N10-C11 -58° | 0.99 |